**Computed geometry (gas phase, Å, at the energy minimum)**

CC(=O)N[C@H]1CCC[C@H]2COCN[C@H]21, C10H18N2O2

Rotational constants (GHz): 1.120, 0.477, 0.394

32
CC(=O)N[C@H]1CCC[C@H]2COCN[C@H]21 C10H18N2O2
H -0.8776 3.4110 0.2549
H -1.5946 2.1250 -0.7060
H 1.6937 0.9331 -2.1371
H 1.0557 -1.5350 -1.8087
H 0.0153 -0.5839 1.4726
H 1.3889 2.7304 -0.4645
H 3.3244 -3.6095 -0.9323
H 1.8326 0.3084 0.2463
N 1.2361 -1.3368 -0.8411
H -3.4137 -0.9719 0.3079
H -2.1863 2.3874 2.1448
O -2.9065 0.7747 1.1706
H -2.3385 -1.1031 1.7333
H 0.2438 1.7797 1.6951
H -0.0472 0.6203 -2.1326
H 1.9439 -4.3706 -0.1552
N -1.4189 -0.5248 -0.0908
C -2.5552 -0.5345 0.8114
O 2.2631 -2.0295 1.0469
H -1.2243 -1.4740 -0.3880
C 2.2461 -3.5489 -0.7992
C -0.7127 2.4015 -0.1274
C -1.8443 1.3872 1.8852
C 0.9668 0.0048 -0.3475
C -0.5725 1.4394 1.0488
H -1.6603 0.8266 2.8108
C 0.5191 2.3715 -1.0232
C 0.7930 0.9576 -1.5206
H 1.7605 -3.6477 -1.7678
C -0.2421 0.0160 0.5877
C 1.9244 -2.2487 -0.1033
H 0.3872 3.0444 -1.8709

CC(=O)N[C@H]1CCC[C@H]2COCN[C@@H]21, C10H18N2O2

Rotational constants (GHz): 1.123, 0.459, 0.343

32
CC(=O)N[C@H]1CCC[C@H]2COCN[C@@H]21 C10H18N2O2
H -3.2742 -0.3823 2.1610
C 0.0647 1.6782 -0.9485
H -0.5545 2.8247 0.7627
H -1.5141 -2.8898 0.3464
H -0.6140 -3.3793 1.8072
N 0.0700 -1.6710 0.8428
O -1.9576 -1.9132 2.1011
H -3.1022 -1.1382 0.5656
N 1.6436 -0.2240 -0.9654
C -0.4560 -0.4659 0.2002
H -0.3661 1.2978 -1.8795
C -2.1093 1.4136 0.3003
H 0.6064 -1.4056 1.6629
H -2.8531 1.9192 0.9197
H 4.4528 -0.0934 -2.5593
H 1.1347 0.8786 0.7272
H -1.4345 3.2057 -0.7041
H -2.6327 1.0435 -0.5876
C -1.5138 0.2313 1.0526
C 0.6557 0.4966 -0.1833
H 3.3989 -1.5014 -2.2959
H 1.5450 -1.2263 -0.9773
C 2.8808 0.2964 -1.1872
C -2.5556 -0.7996 1.4575
C -1.0088 -2.5340 1.2515
O 3.1706 1.4439 -0.8916
C -1.0111 2.3830 -0.1274
H 4.5601 -0.9992 -1.0551
H -1.0270 0.5929 1.9658
H -0.9409 -0.8013 -0.7275
C 3.8746 -0.6447 -1.8236
H 0.8676 2.3637 -1.2112

CC(=O)N[C@H]1CCC[C@@H]2COCN[C@@H]21, C10H18N2O2

Rotational constants (GHz): 1.100, 0.483, 0.418

32
CC(=O)N[C@H]1CCC[C@@H]2COCN[C@@H]21 C10H18N2O2
C -1.1208 -2.4666 0.0811
C -1.2952 3.4792 1.7379
O -1.7105 2.7158 -0.4899
C -1.0254 -1.9914 -2.1968
O -0.8163 -2.9855 -1.2030
H -0.8010 -2.4651 -3.1479
H -0.9538 -3.2779 0.7885
C 0.4797 0.9931 -0.5289
H 3.1349 -0.7090 0.9229
C 1.9340 0.5852 -0.3133
H 0.3820 1.6064 -1.4254
H 2.3126 0.1373 -1.2348
H -0.6563 3.2281 2.5822
H -1.1447 4.5240 1.4747
H 0.7589 -1.0770 -2.1493
H 2.5345 1.4795 -0.1367
H -2.1811 -2.1842 0.1180
C 2.0887 -0.4154 0.8306
N -0.2125 -0.8182 -2.0297
H -2.3370 3.3551 2.0221
N 0.0385 1.7950 0.6018
C -0.4289 -0.2242 -0.7099
C -0.2562 -1.2556 0.4156
H -0.6328 -0.8184 1.3466
H 0.5854 1.7977 1.4429
H 1.2963 -2.3306 1.4491
C 1.2090 -1.6408 0.6072
C -1.0242 2.6376 0.5140
H -2.0755 -1.6803 -2.1752
H -1.4598 0.1398 -0.7045
H 1.5575 -2.1859 -0.2736
H 1.8198 0.0521 1.7835

CP(C)[C@H]1CC[C@H](/N=C(\c2ccccc2)C(C)(C)C)COC1, C19H30NOP

Rotational constants (GHz): 0.445, 0.136, 0.119

52
CP(C)[C@H]1CC[C@H](/N=C(\c2ccccc2)C(C)(C)C)COC1 C19H30NOP
H -1.8813 -4.2076 0.7888
H -3.9616 -0.8366 2.3248
N -0.9070 1.0703 0.7811
O 2.4681 -0.3611 0.6427
C -2.5708 -3.3671 -1.0620
H 1.5983 -0.0827 -2.0636
C -4.3602 1.2842 0.6355
H 4.3433 0.3923 0.5496
H -1.9525 2.2940 2.8954
H 0.8194 -0.7345 1.7358
H -4.0810 1.9564 -0.1772
H -0.0360 -0.4092 -0.4860
H -3.2093 -2.2390 -2.7736
H 3.6809 2.0043 -1.3763
C -3.1854 1.0709 1.5961
C -1.9537 -2.0666 0.8713
C -2.6993 -0.9614 -1.1298
C 3.2869 0.9893 -1.2474
H 4.3233 -1.7490 -0.5197
H 3.0864 1.5907 0.8179
C -2.2448 -0.8858 0.1875
C 6.0332 0.3146 -1.6586
C 0.2285 0.4911 0.0785
H 1.1120 2.4086 -0.3771
C -2.8607 -2.1946 -1.7515
H -2.8113 -0.0545 3.4201
H -4.7063 0.3446 0.2065
C 3.3368 0.6881 0.2506
H -4.4545 0.5724 3.2654
H -2.6947 -4.3257 -1.5453
H 4.7916 -2.4262 -2.0954
H -2.4681 3.1106 1.4287
H 1.8729 1.4888 -2.7675
P 4.3665 -0.0659 -2.3331
C -2.1158 -3.3004 0.2502
C -2.0183 0.4466 0.8376
H -1.5898 -2.0182 1.8893
H 6.1066 0.1759 -0.5792
H -3.6341 2.8315 2.7348
H 3.0995 -2.0616 -1.7546
C -3.6262 0.1230 2.7166
H -5.1926 1.7353 1.1766
C -2.7817 2.4100 2.2002
H -2.9174 -0.0504 -1.6715
H -0.0730 1.8381 -1.5304
C 1.8625 0.9506 -1.8193
C 1.2323 0.0914 1.1554
H 6.7550 -0.3465 -2.1380
C 4.1233 -1.7285 -1.5908
H 1.3853 0.9409 1.8305
H 6.3056 1.3400 -1.9068
C 0.7693 1.5190 -0.9128

CP(C)[C@H]1CC[C@@H](/N=C(\c2ccccc2)C(C)(C)C)COC1, C19H30NOP

Rotational constants (GHz): 0.474, 0.145, 0.129

52
CP(C)[C@H]1CC[C@@H](/N=C(\c2ccccc2)C(C)(C)C)COC1 C19H30NOP
H 0.8911 5.4377 -1.5552
H 3.3700 2.7524 0.5240
H 1.7118 3.1148 -1.4371
H 0.0880 -4.0476 -1.4843
C -1.9699 0.0475 -0.0281
H -1.5048 0.0555 -2.8669
H -2.0652 -3.1385 -2.4631
C 0.6072 2.6337 0.3394
C -0.6870 -0.2776 -2.2153
C 3.5264 1.6746 0.4998
H 1.8718 -1.1401 1.6280
C 2.3667 0.9189 1.1577
C 1.0254 3.4830 -0.6861
H -2.0293 0.7521 0.8043
C -1.8607 -1.3702 0.5352
O -0.7081 -1.6836 -2.1046
H -2.7501 -1.5307 -2.2846
H 2.0353 2.4667 2.6632
C -1.9991 -2.2190 -1.8795
C 1.0771 1.2103 0.3949
P -1.6329 -4.0875 0.2883
C -2.4121 -5.3309 -0.8191
C 0.5602 4.7918 -0.7540
C 2.2219 1.3948 2.6069
H -2.0369 -6.3179 -0.5493
C -2.3025 -2.5000 -0.4087
H 2.7696 -0.9495 0.1302
H -2.4576 -1.4469 1.4448
H 3.1427 1.1831 3.1513
H -3.3917 -2.6080 -0.3366
H 0.6303 -3.2478 -0.0080
H -2.8921 0.1714 -0.6035
C 2.6687 -0.5748 1.1469
N 0.4554 0.2435 -0.1547
H 3.6000 -0.7554 1.6857
H -0.6192 2.4686 2.0933
C -0.7782 0.4742 -0.8932
C -0.2867 3.1190 1.2948
C 0.0715 -4.0990 -0.3960
H 1.4055 0.8734 3.1088
H 3.6544 1.3633 -0.5380
H -2.1987 -5.1616 -1.8753
H -0.9124 1.5325 -1.1495
H 0.2581 -0.0274 -2.6972
C -0.7521 4.4279 1.2277
H 4.4511 1.4563 1.0351
H -0.6894 6.2850 0.1516
H -1.4447 4.7899 1.9746
H -3.4915 -5.3331 -0.6680
C -0.3287 5.2677 0.2036
H 0.5648 -5.0141 -0.0684
H -0.8233 -1.5283 0.8343